Electron affinities of radicals (calculated, gas phase, 298.15 K, ±0.5 kcal/mol)

radical: anion | electron affinity (kcal/mol)
- C=C[CH]C(=O)OCOC(C)=O: C=C[CH-]C(=O)OCOC(C)=O | 47.9
- [CH2]C(=O)OCOC(=O)CC=C: C=CCC(=O)OCOC([CH2-])=O | 49.7
- C=C[CH]C(=O)OCS(C)(=O)=O: C=C[CH-]C(=O)OCS(C)(=O)=O | 57.0
- C=CCC(=O)O[CH]S(C)(=O)=O: C=CCC(=O)O[CH-]S(C)(=O)=O | 51.6
- [CH2]S(=O)(=O)COC(=O)CC=C: C=CCC(=O)OCS([CH2-])(=O)=O | 58.1
- C=CCCOC(=O)[CH]C(C)=O: C=CCCOC(=O)[CH-]C(C)=O | 65.1
- [CH2]C(=O)CC(=O)OCCC=C: C=CCCOC(=O)CC([CH2-])=O | 52.8